Bond lengths and angles (calculated, gas phase, atoms numbered as in the SMILES, hydrogens last):

C=C[C@]1(C(=O)CS)CCCC[C@@H](N(C)C)C1

bond: length (Å)
C1=C2: 1.334
C2-C3: 1.511
C3-C4: 1.533
C4=O5: 1.211
C4-C6: 1.517
C6-S7: 1.815
C3-C8: 1.542
C8-C9: 1.530
C9-C10: 1.529
C10-C11: 1.527
C11-C12: 1.533
C12-N13: 1.469
N13-C14: 1.453
N13-C15: 1.450
C12-C16: 1.535
C16-C3: 1.540

angle: value (degrees)
C1-C2-C3: 126.5
C2-C3-C4: 109.2
C2-C3-C8: 107.9
C2-C3-C16: 112.4
C4-C3-C8: 109.3
C4-C3-C16: 105.0
C8-C3-C16: 113.0
C3-C4-O5: 122.5
C3-C4-C6: 117.9
O5-C4-C6: 119.6
C4-C6-S7: 109.0
C3-C8-C9: 116.5
C8-C9-C10: 113.6
C9-C10-C11: 116.2

C=C[C@]1(C(=O)N[C@H]2CO[C@](C#N)(B(O)O)C2)NCCC[C@H]1C

bond: length (Å)
C1=C2: 1.334
C2-C3: 1.514
C3-C4: 1.539
C4=O5: 1.221
C4-N6: 1.353
N6-C7: 1.447
C7-C8: 1.532
C8-O9: 1.438
O9-C10: 1.426
C10-C11: 1.478
C11#N12: 1.158
C10-B13: 1.607
B13-O14: 1.352
B13-O15: 1.347
C10-C16: 1.536
C3-N17: 1.458
N17-C18: 1.458
C18-C19: 1.523
C19-C20: 1.524
C20-C21: 1.533
C21-C22: 1.527
C21-C3: 1.560
C16-C7: 1.533

angle: value (degrees)
C1-C2-C3: 127.6
C2-C3-C4: 109.8
C2-C3-N17: 107.4
C2-C3-C21: 112.5
C4-C3-N17: 105.4
C4-C3-C21: 107.8
N17-C3-C21: 113.7
C3-C4-O5: 122.1
C3-C4-N6: 115.8
O5-C4-N6: 122.0
C4-N6-C7: 120.9
N6-C7-C8: 110.6
N6-C7-C16: 111.8
C8-C7-C16: 102.7

C=C[C@]1(C(=O)N[C@H]2CO[C@](C#N)(B(O)O)C2)NCCC[C@@H]1C

bond: length (Å)
C1=C2: 1.333
C2-C3: 1.520
C3-C4: 1.538
C4=O5: 1.221
C4-N6: 1.357
N6-C7: 1.445
C7-C8: 1.539
C8-O9: 1.432
O9-C10: 1.429
C10-C11: 1.477
C11#N12: 1.157
C10-B13: 1.596
B13-O14: 1.351
B13-O15: 1.351
C10-C16: 1.535
C3-N17: 1.479
N17-C18: 1.463
C18-C19: 1.520
C19-C20: 1.520
C20-C21: 1.531
C21-C22: 1.525
C21-C3: 1.554
C16-C7: 1.539

angle: value (degrees)
C1-C2-C3: 125.0
C2-C3-C4: 105.9
C2-C3-N17: 107.6
C2-C3-C21: 113.1
C4-C3-N17: 106.5
C4-C3-C21: 111.8
N17-C3-C21: 111.5
C3-C4-O5: 123.7
C3-C4-N6: 114.1
O5-C4-N6: 122.2
C4-N6-C7: 119.7
N6-C7-C8: 110.7
N6-C7-C16: 112.8
C8-C7-C16: 103.5